Calculated forces (±0.00018 hartree/bohr), one bond to hydrogen stretched or pressed. Atoms in the order of the SMILES, hydrogens last

| molecule | bond | relaxed length (bohr) | length (bohr) | force on H, away from its neighbour (hartree/bohr) | energy above the relaxed shape (hartree) |
| --- | --- | --- | --- | --- | --- |
| C=CC[C@@H]1C=CCC[C@H]1S | C8–H22 | 2.067 | 2.480 | -0.0736 | 0.0187 |